Enthalpies of isomers (calculated, gas phase, 298.15 K)

C5H13O3P (±0.4 kcal/mol)

isomer: ΔH relative to the lowest isomer listed (kcal/mol)
- CCCO[P@@](C)(=O)OC: 22.6
- COP(=O)(OC)C(C)C: 26.8
- CP(C)COCOCO: 102.1
- CCCCCP(=O)(O)O: 3.5
- CCCOP(OC)OC: 59.7
- CP(C)C(O)(O)CCO: 84.1
- CP(C)[C@@H](O)[C@H](O)CO: 90.7
- CP(C)C[C@@H](O)C(O)O: 80.3
- CC(C)(C)CP(=O)(O)O: 0.0
- CCCP(=O)(OC)OC: 27.3

C3H4FNO2S (±0.18 kcal/mol)

- O=[N+]([O-])[C@@H]1CS[C@H]1F: 0.0
- O=[N+]([O-])[C@@H]1CS[C@@H]1F: 0.7

C10H13NO2 (±0.6 kcal/mol)

- C=CCOCOCc1ccncc1: 40.5
- C#CCCC(=O)O[C@@H](C)CCC#N: 35.7
- C=C[C@@H]1C(=O)NC(=O)[C@H]1C1CCC1: 9.6
- Nc1ccc([C@@H](O)/C=C/CO)cc1: 19.5
- CN(Cc1ccccc1)C(=O)CO: 0.0

C14H18F3N3O4 (±0.3 kcal/mol)

- Cc1ccc(OC[C@]2(C)CC[C@](OC(F)(F)F)([N+](=O)[O-])CC2)nn1: 0.2
- Cc1ccc(OC[C@]2(C)CC[C@@](OC(F)(F)F)([N+](=O)[O-])CC2)nn1: 0.0